A relaxed molecule, computed positions (bohr). Atoms in no particular order

atom x y z
C1 -4.993 1.365 -0.687
O2 4.945 -4.718 -1.979
C3 -3.694 3.425 0.864
H4 -4.111 3.145 2.863
C5 -2.236 -2.370 -0.524
C6 0.021 -3.064 -1.275
H7 -0.134 4.740 1.549
C8 4.550 -2.900 -0.624
H9 1.902 -0.430 0.871
H10 8.005 -0.870 -0.783
N11 2.177 -2.028 -0.131
H12 0.392 -4.416 -2.757
H13 -0.499 3.644 -1.285
H14 -5.415 -2.044 1.755
H15 5.995 0.173 1.699
N16 -0.941 3.320 0.551
C17 6.657 -1.466 0.649
H18 -7.033 1.642 -0.587
H19 7.627 -2.743 1.935
H20 -4.487 5.256 0.317
H21 -4.440 1.564 -2.664
C22 -4.285 -1.226 0.254

Bonds of each atom but hydrogen, with their lengths:
C1: C3 2.887, H18 2.061, H21 2.063, C22 2.846
O2: C8 2.302
C3: C1 2.887, H4 2.061, N16 2.773, H20 2.069
C5: C6 2.478, C22 2.472
C6: C5 2.478, N11 2.651, H12 2.040
C8: O2 2.302, N11 2.576, C17 2.849
N11: C6 2.651, C8 2.576, H9 1.906
N16: C3 2.773, H7 1.914, H13 1.916
C17: C8 2.849, H10 2.055, H15 2.056, H19 2.056
C22: C1 2.846, C5 2.472, H14 2.049

Double bonds: O2=C8, C5=C6, C5=C22

SMILES: CC(=O)NC=C=CCCN

Atoms in the order of the SMILES: C17, C8, O2, N11, C6, C5, C22, C1, C3, N16